Conformers of C#CCC[P@H]CC=C, calculated (gas phase, atoms numbered as in the SMILES, hydrogens last, from a machine-learned potential, ±0.1 kcal/mol)

conformer: shape, ΔE (kcal/mol)
- 1: C2-C3-C4-P5 59°; C3-C4-P5-C6 45°; C4-P5-C6-C7 70°; P5-C6-C7-C8 -120°, 0.00
- 2: C2-C3-C4-P5 177°; C3-C4-P5-C6 166°; C4-P5-C6-C7 -57°; P5-C6-C7-C8 108°, 0.21
- 3: C2-C3-C4-P5 178°; C3-C4-P5-C6 55°; C4-P5-C6-C7 70°; P5-C6-C7-C8 -115°, 0.29
- 4: C2-C3-C4-P5 -66°; C3-C4-P5-C6 178°; C4-P5-C6-C7 77°; P5-C6-C7-C8 -113°, 0.57
- 5: C2-C3-C4-P5 180°; C3-C4-P5-C6 175°; C4-P5-C6-C7 78°; P5-C6-C7-C8 -112°, 0.66